Bonds broken and formed (calculated, gas phase, 298.15 K, bond dissociation enthalpies in kcal/mol, machine-learned potential, ±0.5 kcal/mol)

C#Cc1cccc(C(=O)NCCl)c1 + O → ONCCl + C#Cc1cccc(C=O)c1; broken N-C in C#Cc1cccc(C(=O)NCCl)c1 95.6, O-H in O 118.6; formed N-O in ONCCl 64.2, C-H in C#Cc1cccc(C=O)c1 91.2; ΔH 214.2 - 155.4 = 58.8 kcal/mol

COC(=O)c1scnc1OC + Cl → COC(=O)c1scnc1OCCl + [H][H]; broken C-H in COC(=O)c1scnc1OC 98.8, Cl-H in Cl 103.0; formed C-Cl in COC(=O)c1scnc1OCCl 82.8, H-H in [H][H] 104.1; ΔH 201.8 - 186.9 = 14.9 kcal/mol

CC(F)OC(F)(F)F + [H][H] → CCOC(F)(F)F + F; broken C-F in CC(F)OC(F)(F)F 117.5, H-H in [H][H] 104.1; formed C-H in CCOC(F)(F)F 98.8, F-H in F 136.3; ΔH 221.6 - 235.1 = -13.5 kcal/mol